Acidities, computed (isolated molecules, 298.15 K, from a machine-learned potential, ±0.02 eV):

C#CCNCC

ion formed: atom; deprotonation enthalpy (eV)
[C-]#CCNCC: C; 16.348
C#CC[N-]CC: N; 16.723

CN(C)C1C=CNC=C1

CN(C)C1C=C[N-]C=C1: N; 15.506